Conformers, computed (gas phase, atoms numbered as in the SMILES, hydrogens last, from a machine-learned potential, ±0.1 kcal/mol):

**CS[C@@H]1C[C@@H]1NC(C)=O**

conformer: shape | energy above the lowest (kcal/mol)
1: C1-S2-C3-C4 158°; C4-C5-N6-C7 -157°; C5-N6-C7-C8 176° | 0.00
2: C1-S2-C3-C4 153°; C4-C5-N6-C7 121°; C5-N6-C7-C8 -180° | 0.46
3: C1-S2-C3-C4 -63°; C4-C5-N6-C7 111°; C5-N6-C7-C8 -179° | 1.47
4: C1-S2-C3-C4 -62°; C4-C5-N6-C7 103°; C5-N6-C7-C8 -176° | 1.52

**CC(=O)C(O)(O)Cc1ccc(F)cc1**

1: C1-C2-C4-O5 61°; C2-C4-O5-H18 92°; C2-C4-O6-H19 -3°; C2-C4-C7-C8 -53°; C4-C7-C8-C9 114°; hydrogen bond O6-H···O3 1.92 Å | 0.00
2: C1-C2-C4-O5 -178°; C2-C4-O5-H18 -16°; C2-C4-O6-H19 173°; C2-C4-C7-C8 177°; C4-C7-C8-C9 -94°; hydrogen bond O5-H···O3 1.99 Å | 0.21
3: C1-C2-C4-O5 151°; C2-C4-O5-H18 20°; C2-C4-O6-H19 88°; C2-C4-C7-C8 59°; C4-C7-C8-C9 74°; hydrogen bond O5-H···O3 2.02 Å | 1.28
4: C1-C2-C4-O5 171°; C2-C4-O5-H18 4°; C2-C4-O6-H19 91°; C2-C4-C7-C8 62°; C4-C7-C8-C9 67°; hydrogen bond O5-H···O3 1.92 Å | 1.35

**CC(=O)O[C@@H](C#N)CC1CC1**

1: C1-C2-O4-C5 180°; C2-O4-C5-C6 153°; O4-C5-C8-C9 178°; C5-C8-C9-C10 -79° | 0.00
2: C1-C2-O4-C5 177°; C2-O4-C5-C6 137°; O4-C5-C8-C9 63°; C5-C8-C9-C10 -157° | 0.31
3: C1-C2-O4-C5 -179°; C2-O4-C5-C6 76°; O4-C5-C8-C9 178°; C5-C8-C9-C10 -150° | 0.37
4: C1-C2-O4-C5 -180°; C2-O4-C5-C6 150°; O4-C5-C8-C9 176°; C5-C8-C9-C10 155° | 0.49
5: C1-C2-O4-C5 178°; C2-O4-C5-C6 151°; O4-C5-C8-C9 -58°; C5-C8-C9-C10 -157° | 0.74